**Conformers (calculated, isolated molecules, atoms numbered as in the SMILES, hydrogens last, machine-learned potential, ±0.4 kJ/mol)**

C=C[C@H](c1ccc(F)cc1)[S@@](C)=O:

conformer: shape | relative energy (kJ/mol)
- 1: C1-C2-C3-C4 -8°; C2-C3-C4-C5 -64°; C2-C3-S11-C12 -168° | 0.0
- 2: C1-C2-C3-C4 -123°; C2-C3-C4-C5 -57°; C2-C3-S11-C12 -62° | 2.1
- 3: C1-C2-C3-C4 -139°; C2-C3-C4-C5 -18°; C2-C3-S11-C12 69° | 2.9
- 4: C1-C2-C3-C4 132°; C2-C3-C4-C5 -25°; C2-C3-S11-C12 79° | 6.8

C=C[C@H](c1ccc(OC)cc1)[S@](C)=O:

- 1: C1-C2-C3-C4 -128°; C2-C3-C4-C5 -55°; C6-C7-O8-C9 0°; C2-C3-S12-C13 176° | 0.0
- 2: C1-C2-C3-C4 -7°; C2-C3-C4-C5 -62°; C6-C7-O8-C9 179°; C2-C3-S12-C13 -179° | 2.4
- 3: C1-C2-C3-C4 -20°; C2-C3-C4-C5 142°; C6-C7-O8-C9 0°; C2-C3-S12-C13 63° | 3.5
- 4: C1-C2-C3-C4 -158°; C2-C3-C4-C5 -28°; C6-C7-O8-C9 0°; C2-C3-S12-C13 56° | 3.8
- 5: C1-C2-C3-C4 -129°; C2-C3-C4-C5 -53°; C6-C7-O8-C9 -179°; C2-C3-S12-C13 -66° | 5.7

C=C[C@H](c1ccc(OC)cc1)[S@@](C)=O:

- 1: C1-C2-C3-C4 -8°; C2-C3-C4-C5 118°; C6-C7-O8-C9 -1°; C2-C3-S12-C13 -168° | 0.0
- 2: C1-C2-C3-C4 -124°; C2-C3-C4-C5 -60°; C6-C7-O8-C9 -1°; C2-C3-S12-C13 -64° | 3.3
- 3: C1-C2-C3-C4 -141°; C2-C3-C4-C5 163°; C6-C7-O8-C9 2°; C2-C3-S12-C13 69° | 3.7
- 4: C1-C2-C3-C4 -123°; C2-C3-C4-C5 -55°; C6-C7-O8-C9 -179°; C2-C3-S12-C13 -63° | 3.9
- 5: C1-C2-C3-C4 -139°; C2-C3-C4-C5 165°; C6-C7-O8-C9 180°; C2-C3-S12-C13 69° | 4.8

C=C[C@H](c1ccc([N+](=O)[O-])cc1)[S@](C)=O:

- 1: C1-C2-C3-C4 -125°; C2-C3-C4-C5 -55°; C6-C7-N8-O9 179°; C2-C3-S13-C14 176° | 0.0
- 2: C1-C2-C3-C4 -8°; C2-C3-C4-C5 121°; C6-C7-N8-O9 180°; C2-C3-S13-C14 -178° | 2.2
- 3: C1-C2-C3-C4 108°; C2-C3-C4-C5 -55°; C6-C7-N8-O9 -1°; C2-C3-S13-C14 -176° | 4.4
- 4: C1-C2-C3-C4 -126°; C2-C3-C4-C5 -46°; C6-C7-N8-O9 179°; C2-C3-S13-C14 -66° | 4.9
- 5: C1-C2-C3-C4 -21°; C2-C3-C4-C5 143°; C6-C7-N8-O9 -1°; C2-C3-S13-C14 62° | 6.6

C=C[C@H](c1ccco1)[S@@](C)=O:

- 1: C1-C2-C3-C4 -152°; C2-C3-C4-C5 165°; C2-C3-S9-C10 71° | 0.0
- 2: C1-C2-C3-C4 -7°; C2-C3-C4-C5 -58°; C2-C3-S9-C10 -169° | 0.3
- 3: C1-C2-C3-C4 -5°; C2-C3-C4-C5 115°; C2-C3-S9-C10 -174° | 3.5
- 4: C1-C2-C3-C4 -123°; C2-C3-C4-C5 -58°; C2-C3-S9-C10 -63° | 5.0
- 5: C1-C2-C3-C4 -3°; C2-C3-C4-C5 145°; C2-C3-S9-C10 77° | 5.8

C=CC[C@H](C=C)[S@](C)=O:

- 1: C1-C2-C3-C4 -117°; C2-C3-C4-C5 -66°; C3-C4-C5-C6 119°; C3-C4-S7-C8 -179° | 0.0
- 2: C1-C2-C3-C4 -115°; C2-C3-C4-C5 -176°; C3-C4-C5-C6 120°; C3-C4-S7-C8 176° | 0.9
- 3: C1-C2-C3-C4 119°; C2-C3-C4-C5 -65°; C3-C4-C5-C6 122°; C3-C4-S7-C8 -179° | 1.6
- 4: C1-C2-C3-C4 126°; C2-C3-C4-C5 -77°; C3-C4-C5-C6 -5°; C3-C4-S7-C8 60° | 3.6
- 5: C1-C2-C3-C4 -115°; C2-C3-C4-C5 -74°; C3-C4-C5-C6 -9°; C3-C4-S7-C8 60° | 4.0